## Geometry (computed, isolated molecules, Å, at the energy minimum)

### CO[C@](O)(CC(F)F)c1ccncc1, C9H11F2NO2

Rotational constants (GHz): 1.273, 0.399, 0.378

25
C9H11F2NO2
O 0.5256 1.2616 0.9182
C -1.5476 -1.3852 -0.4496
C 0.4042 -0.0956 0.5515
C -1.8149 0.3955 -2.4794
H -0.1926 1.4859 -1.5884
H 2.9918 0.9718 1.0474
C -0.6898 -0.2952 -0.4826
H -1.4813 -2.1125 0.3444
H 1.8825 0.0726 -1.0006
N -2.6475 -0.6501 -2.4609
O 0.0895 -0.9032 1.6500
H -1.4840 1.8069 0.8856
C 2.9253 -0.0875 0.8211
F 2.8493 -0.7574 2.0194
H 1.7912 -1.5289 -0.2556
C -0.8295 0.6142 -1.5270
H 0.8710 -0.9590 2.2085
H -0.8691 1.2488 2.4569
H -3.1805 -2.3566 -1.4518
C -0.6234 1.8074 1.5560
F 4.0814 -0.4825 0.2337
H -1.9469 1.0926 -3.2965
C 1.7610 -0.4583 -0.0578
C -2.5002 -1.5147 -1.4564
H -0.3652 2.8293 1.8137

### CO[C@](O)(CC(N)=O)C1CC1, C7H13NO3

Rotational constants (GHz): 1.872, 0.771, 0.682

24
C7H13NO3
H -0.5720 2.2930 1.2369
H -1.6971 0.4528 -3.9228
H -0.4504 -1.4782 1.4212
H 0.9265 -1.2385 -1.4585
O -1.2115 0.6761 0.1070
H 1.8689 -2.3356 1.7505
H -2.3245 2.0356 1.0886
C 0.0706 0.0773 -0.0021
H -1.3625 0.9931 2.1574
C -1.3640 1.5454 1.2166
O 0.3716 1.0922 -2.7358
C -0.3406 0.1359 -2.4590
C 0.3634 -0.8054 1.1860
C 1.1832 -0.2995 2.3372
H 2.5125 -0.9751 0.7104
H -0.7943 -1.5246 -1.1457
H 1.0616 1.3559 -1.0218
H -2.0942 -0.8450 -2.8579
N -1.4177 -0.1941 -3.2069
O 1.0802 1.0323 -0.1054
C 1.7573 -1.3214 1.3995
C -0.0341 -0.7573 -1.2809
H 1.5684 0.7043 2.2576
H 0.8988 -0.6191 3.3280

### CO[C@](O)(CC(N)=O)[C@H]1CO1, C6H11NO4

Rotational constants (GHz): 1.698, 0.891, 0.742

22
C6H11NO4
H 0.4821 -1.5401 0.8218
H 1.5106 -1.6517 -1.9805
H 1.1734 0.6102 1.8108
O -0.4141 -0.8954 -1.6992
C -0.2207 -0.2876 -0.4463
H -1.8784 -0.0238 1.9898
H -2.2617 0.2559 -0.4733
H 0.3390 -2.7817 -1.2610
C 1.1711 0.3178 -0.3666
H -1.1881 1.4575 -1.2078
H 0.2007 -2.3287 -2.9691
H 2.5082 1.4995 0.9093
O 2.1518 -0.5057 0.2799
C -1.2736 1.5934 0.9029
H 1.5077 0.7958 -1.2785
C 1.7504 0.7295 0.9040
O -0.3962 -1.1961 0.6072
O -0.8309 2.7267 0.9355
C -1.3092 0.7747 -0.3717
N -1.8026 0.9779 1.9951
C 0.4669 -1.9718 -1.9798
H -1.6863 1.4436 2.8775

### CO[C@](O)(CC(N)=O)[C@@H]1CO1, C6H11NO4

Rotational constants (GHz): 1.791, 0.786, 0.683

22
C6H11NO4
O 1.2072 -0.8627 0.3576
H -0.0598 3.0924 -1.7889
H 0.1322 -2.9904 0.6063
H 1.5672 3.5773 -1.4554
C -1.0562 -1.3148 -0.1522
C 0.0105 -0.2508 0.0165
O 2.3244 1.3367 -0.7272
C -0.4898 0.1705 2.3053
N 0.8859 2.8489 -1.5701
H -2.0671 -0.9198 -0.1456
H -1.2340 -0.6253 2.3801
O -0.4152 0.6901 0.9865
C 1.2080 1.6064 -1.1512
H 1.9137 -0.2377 0.1167
H -0.8356 0.9972 -1.5126
H 0.4763 -0.2126 2.6283
H -0.7888 0.9980 2.9409
H -1.6803 -3.3291 0.4717
C 0.1308 0.5547 -1.2763
C -0.8318 -2.7116 0.2068
H 0.4087 -0.1309 -2.0763
O -0.8064 -2.2865 -1.1608

### CO[C@](O)(CC(N)=O)OC(F)(F)F, C5H8F3NO4

Rotational constants (GHz): 0.973, 0.770, 0.535

21
C5H8F3NO4
H 1.1549 -3.5280 -0.4022
H -1.1551 0.1948 -1.1791
C 1.5182 0.6976 -1.0923
F 2.7849 1.0781 -1.1544
C 0.0699 -0.5953 0.4101
H -2.0987 2.2830 -1.1507
F 1.2919 -0.1581 -2.0917
C 1.1801 -2.6634 0.2511
C -1.1841 0.1048 -0.0966
H -2.0146 -0.5518 0.1621
F 0.7649 1.7860 -1.3558
O 0.0919 -0.7381 1.7623
H -0.2220 0.1102 2.1316
H -2.1673 3.2820 0.2545
H 0.9953 -2.9606 1.2796
C -1.4188 1.4362 0.5861
O 0.1404 -1.8019 -0.2175
N -2.0464 2.3724 -0.1541
H 2.1480 -2.1713 0.1779
O 1.2865 0.1983 0.1215
O -1.1199 1.6250 1.7576

### CO[C@](O)(CC(N)=O)c1ccco1, C8H11NO4

Rotational constants (GHz): 1.573, 0.511, 0.495

24
C8H11NO4
H 2.1211 0.8463 -0.6118
C -1.5011 1.8042 -0.8442
H -3.6572 2.4671 -0.9167
H 0.6224 -0.7710 -2.5999
H 0.8789 1.1104 1.7113
C 2.2844 -0.4418 1.3665
O -1.9656 -0.0271 0.3487
H 0.2271 -2.4417 -2.1323
H -4.0147 0.1841 0.5384
O 3.1881 0.0695 0.7185
C -0.9841 0.7010 -0.2520
H 0.1764 -0.5097 1.8807
H -1.0156 -1.1756 -2.0334
H 1.7235 -2.0065 2.5641
H 3.4033 -1.9199 2.1741
C 0.0477 -1.3934 -1.9158
O 1.2094 0.9910 -0.9183
C -3.1328 0.6358 0.1244
C -2.9125 1.7600 -0.5979
O 0.4634 -1.1908 -0.5734
C 0.4068 0.1554 -0.1484
H -0.9390 2.5424 -1.3854
C 0.8738 0.0985 1.3090
N 2.4964 -1.4883 2.1939